Isomers (calculated, isolated molecules, 298.15 K, machine-learned potential, ±1.5 kJ/mol):

C14H27N3O2S

isomer: enthalpy above the lowest of these (kJ/mol)
- CCO[C@H]1C[C@H]2S[C@@H](C(N)=O)C[C@@]2(C(C)(C)C)NCN1: 0.0
- CCO[C@H]1C[C@H]2S[C@H](C(N)=O)C[C@@]2(C(C)(C)C)NCN1: 7.7
- CCO[C@H]1C[C@H]2S[C@H](C(N)=O)C[C@]2(C(C)(C)C)NCN1: 22.5
- CCO[C@H]1C[C@H]2S[C@@H](C(N)=O)C[C@]2(C(C)(C)C)NCN1: 36.8

C10H12S

- S[C@H]1CCCc2ccccc21: 0.0
- C=Cc1cccc(C)c1SC: 79.7
- c1ccc(SCC2CC2)cc1: 125.0

C8H19N

- C[C@H](N)CCC(C)(C)C: 0.0
- CC(C)(C)CC(C)(C)N: 7.0
- C[C@H](CN)CC(C)(C)C: 14.8
- CC(C)C[C@H](C)CCN: 19.4
- CC[C@H](CN)CC(C)C: 21.6
- CC(C)C[C@H](C)N(C)C: 60.1
- CCCCCCN(C)C: 70.4

C12H9F2NO

- N#Cc1ccc(CC(=O)/C=C/C(F)F)cc1: 0.0
- N#Cc1ccc(CC(=O)/C=C\C(F)F)cc1: 7.2